Relaxed molecules: computed positions (Å); atoms in the order of the SMILES, hydrogens last

19
C5H8BNO4
O 0.357 -2.232 -2.408
C 1.353 -1.761 -1.934
O 2.487 -2.471 -1.753
C 1.511 -0.337 -1.461
C 1.795 -0.290 0.014
C 0.956 0.136 0.970
C -0.398 0.635 0.756
N -1.126 0.995 1.740
B -2.467 1.512 1.511
O -3.507 1.093 2.287
O -2.686 2.443 0.543
H 2.298 -3.367 -2.060
H 0.611 0.199 -1.736
H 2.355 0.097 -1.998
H 2.768 -0.658 0.310
H 1.276 0.119 2.004
H -0.766 0.679 -0.273
H -3.213 0.473 2.957
H -3.602 2.730 0.528

Bonds of each atom but hydrogen, with their lengths:
O1: C2 1.199
C2: O1 1.199, O3 1.350, C4 1.509
O3: C2 1.350, H12 0.966
C4: C2 1.509, C5 1.503, H13 1.083, H14 1.090
C5: C4 1.503, C6 1.341, H15 1.082
C6: C5 1.341, C7 1.459, H16 1.083
C7: C6 1.459, N8 1.276, H17 1.094
N8: C7 1.276, B9 1.455
B9: N8 1.455, O10 1.364, O11 1.361
O10: B9 1.364, H18 0.959
O11: B9 1.361, H19 0.960

Double bonds: O1=C2, C5=C6, C7=N8

SMILES: O=C(O)C/C=C\C=N\B(O)O

28
C13H14S
C 1.008 -0.436 4.570
C 0.916 -0.857 3.310
C -0.279 -0.658 2.422
C -1.357 0.186 3.007
C -2.618 -0.223 3.146
S 0.364 0.097 0.876
C -1.050 -0.072 -0.132
C -1.113 0.015 -1.472
C -0.036 0.261 -2.431
C 1.157 0.916 -2.104
C 2.147 1.106 -3.061
C 1.965 0.651 -4.362
C 0.777 0.013 -4.706
C -0.212 -0.172 -3.752
H 0.201 0.095 5.056
H 1.899 -0.626 5.149
H 1.744 -1.391 2.858
H -0.679 -1.636 2.140
H -1.071 1.191 3.297
H -2.917 -1.222 2.855
H -3.379 0.424 3.560
H -1.963 -0.253 0.422
H -2.092 -0.146 -1.907
H 1.306 1.311 -1.110
H 3.058 1.621 -2.790
H 2.737 0.802 -5.104
H 0.622 -0.337 -5.717
H -1.136 -0.666 -4.023

Bonds of each atom but hydrogen, with their lengths:
C1: C2 1.332, H15 1.081, H16 1.079
C2: C1 1.332, C3 1.502, H17 1.084
C3: C2 1.502, C4 1.489, S6 1.837, H18 1.094
C4: C3 1.489, C5 1.333, H19 1.084
C5: C4 1.333, H20 1.083, H21 1.081
S6: C3 1.837, C7 1.745
C7: S6 1.745, C8 1.344, H22 1.083
C8: C7 1.344, C9 1.463, H23 1.083
C9: C8 1.463, C10 1.400, C14 1.401
C10: C9 1.400, C11 1.390, H24 1.080
C11: C10 1.390, C12 1.390, H25 1.081
C12: C11 1.390, C13 1.392, H26 1.081
C13: C12 1.392, C14 1.387, H27 1.081
C14: C9 1.401, C13 1.387, H28 1.082

Double bonds: C1=C2, C4=C5, C7=C8
Aromatic bonds: C9:C10, C9:C14, C10:C11, C11:C12, C12:C13, C13:C14

SMILES: C=CC(C=C)S/C=C\c1ccccc1

22
C7H13OP
C -1.642 2.613 0.085
P -0.970 1.289 -0.936
C -2.398 0.647 -1.827
O 0.146 1.710 -1.808
C -0.519 -0.003 0.213
C 0.733 -0.474 0.198
C 1.255 -1.529 1.072
C 2.698 -1.440 1.514
C 2.298 -2.471 0.511
H -2.427 2.245 0.745
H -0.837 3.034 0.683
H -2.047 3.389 -0.562
H -2.076 -0.192 -2.440
H -2.795 1.427 -2.474
H -3.177 0.315 -1.140
H -1.256 -0.396 0.907
H 1.425 -0.042 -0.520
H 0.556 -1.949 1.781
H 3.263 -0.589 1.167
H 2.927 -1.764 2.518
H 2.590 -2.319 -0.516
H 2.249 -3.501 0.828

Bonds of each atom but hydrogen, with their lengths:
C1: P2 1.802, H10 1.090, H11 1.088, H12 1.088
P2: C1 1.802, C3 1.801, O4 1.478, C5 1.787
C3: P2 1.801, H13 1.088, H14 1.088, H15 1.090
O4: P2 1.478
C5: P2 1.787, C6 1.338, H16 1.086
C6: C5 1.338, C7 1.466, H17 1.087
C7: C6 1.466, C8 1.512, C9 1.513, H18 1.081
C8: C7 1.512, C9 1.493, H19 1.079, H20 1.080
C9: C7 1.513, C8 1.493, H21 1.078, H22 1.079

Double bonds: P2=O4, C5=C6

SMILES: CP(C)(=O)/C=C/C1CC1

25
C11H9F3N2
N 4.417 2.280 -0.869
C 3.437 2.229 -1.479
C 2.188 2.095 -2.227
C 1.387 0.888 -1.792
N 2.037 -0.381 -1.481
C 1.410 0.392 -0.393
C 0.193 -0.177 0.235
C -0.293 0.377 1.421
C -1.453 -0.111 2.002
C -2.135 -1.164 1.398
C -3.386 -1.674 2.048
F -4.299 -0.702 2.188
F -3.959 -2.656 1.349
F -3.146 -2.149 3.278
C -1.655 -1.730 0.225
C -0.492 -1.237 -0.354
H 2.432 2.019 -3.287
H 1.599 3.003 -2.091
H 0.459 0.772 -2.338
H 3.044 -0.262 -1.432
H 2.081 0.912 0.282
H 0.241 1.192 1.889
H -1.827 0.319 2.920
H -2.184 -2.554 -0.232
H -0.096 -1.680 -1.257

Bonds of each atom but hydrogen, with their lengths:
N1: C2 1.155
C2: N1 1.155, C3 1.462
C3: C2 1.462, C4 1.513, H17 1.090, H18 1.091
C4: C3 1.513, N5 1.459, C6 1.485, H19 1.083
N5: C4 1.459, C6 1.475, H20 1.015
C6: C4 1.485, N5 1.475, C7 1.483, H21 1.085
C7: C6 1.483, C8 1.396, C16 1.393
C8: C7 1.396, C9 1.386, H22 1.081
C9: C8 1.386, C10 1.392, H23 1.081
C10: C9 1.392, C11 1.499, C15 1.388
C11: C10 1.499, F12 1.341, F13 1.335, F14 1.340
F12: C11 1.341
F13: C11 1.335
F14: C11 1.340
C15: C10 1.388, C16 1.390, H24 1.081
C16: C7 1.393, C15 1.390, H25 1.081

Triple bond: N1#C2
Aromatic bonds: C7:C8, C7:C16, C8:C9, C9:C10, C10:C15, C15:C16

SMILES: N#CC[C@H]1N[C@@H]1c1ccc(C(F)(F)F)cc1

33
C12H18O3
C -0.111 0.864 -4.558
C -0.750 0.430 -3.477
C -0.286 0.694 -2.069
O 0.866 1.481 -2.079
C 1.023 2.271 -0.900
C 1.145 1.443 0.337
C 0.252 1.480 1.328
C 0.278 0.616 2.538
C 1.194 -0.628 2.582
C 0.061 -1.379 3.315
C -0.931 -0.330 2.770
C -0.048 -0.659 -1.395
O 1.015 -1.191 -1.234
O -1.225 -1.205 -1.042
C -1.121 -2.522 -0.488
H -0.489 0.640 -5.545
H 0.793 1.447 -4.472
H -1.653 -0.160 -3.558
H -1.094 1.186 -1.515
H 1.927 2.851 -1.081
H 0.177 2.960 -0.807
H 1.978 0.753 0.376
H -0.585 2.172 1.249
H 0.428 1.222 3.435
H 2.156 -0.536 3.079
H 1.346 -1.029 1.579
H 0.166 -1.298 4.397
H -0.107 -2.422 3.054
H -1.730 0.013 3.423
H -1.356 -0.639 1.814
H -0.532 -2.501 0.427
H -0.649 -3.194 -1.200
H -2.138 -2.833 -0.280

Bonds of each atom but hydrogen, with their lengths:
C1: C2 1.329, H16 1.080, H17 1.079
C2: C1 1.329, C3 1.506, H18 1.082
C3: C2 1.506, O4 1.395, C12 1.530, H19 1.096
O4: C3 1.395, C5 1.428
C5: O4 1.428, C6 1.494, H20 1.089, H21 1.095
C6: C5 1.494, C7 1.335, H22 1.082
C7: C6 1.335, C8 1.487, H23 1.089
C8: C7 1.487, C9 1.545, C11 1.553, H24 1.093
C9: C8 1.545, C10 1.544, H25 1.087, H26 1.091
C10: C9 1.544, C11 1.543, H27 1.090, H28 1.088
C11: C8 1.553, C10 1.543, H29 1.087, H30 1.091
C12: C3 1.530, O13 1.200, O14 1.345
O13: C12 1.200
O14: C12 1.345, C15 1.433
C15: O14 1.433, H31 1.088, H32 1.087, H33 1.084

Double bonds: C1=C2, C6=C7, C12=O13

SMILES: C=C[C@H](OC/C=C/C1CCC1)C(=O)OC

16
C5H9NO
C -0.708 1.933 -0.548
C -0.494 0.587 0.141
C -0.129 0.788 1.549
N 0.185 0.944 2.651
C 0.581 -0.247 -0.561
C 0.758 -1.620 0.044
O -0.479 -2.306 -0.094
H 0.213 2.513 -0.548
H -1.479 2.513 -0.045
H -1.015 1.768 -1.579
H -1.424 0.017 0.136
H 0.290 -0.356 -1.608
H 1.532 0.288 -0.533
H 1.036 -1.532 1.098
H 1.556 -2.153 -0.479
H -0.422 -3.138 0.378

Bonds of each atom but hydrogen, with their lengths:
C1: C2 1.527, H8 1.088, H9 1.088, H10 1.088
C2: C1 1.527, C3 1.468, C5 1.531, H11 1.091
C3: C2 1.468, N4 1.156
N4: C3 1.156
C5: C2 1.531, C6 1.511, H12 1.092, H13 1.092
C6: C5 1.511, O7 1.421, H14 1.094, H15 1.093
O7: C6 1.421, H16 0.958

Triple bond: C3#N4

SMILES: C[C@H](C#N)CCO

20
C7H11BrO
O -2.624 -0.663 1.452
C -2.148 -0.478 0.131
C -0.638 -0.669 0.020
C -0.182 -0.398 -1.386
C 0.957 0.224 -1.691
C 1.935 0.703 -0.660
C 1.644 0.106 0.712
C 0.164 0.122 1.042
Br -0.453 1.994 1.161
H -2.488 0.162 1.924
H -2.643 -1.225 -0.488
H -2.421 0.509 -0.250
H -0.439 -1.721 0.268
H -0.841 -0.727 -2.182
H 1.197 0.407 -2.731
H 2.950 0.443 -0.964
H 1.900 1.794 -0.608
H 2.211 0.618 1.488
H 1.948 -0.946 0.719
H -0.026 -0.255 2.042

Bonds of each atom but hydrogen, with their lengths:
O1: C2 1.416, H10 0.960
C2: O1 1.416, C3 1.526, H11 1.089, H12 1.093
C3: C2 1.526, C4 1.503, C8 1.521, H13 1.099
C4: C3 1.503, C5 1.333, H14 1.084
C5: C4 1.333, C6 1.500, H15 1.083
C6: C5 1.500, C7 1.524, H16 1.091, H17 1.093
C7: C6 1.524, C8 1.516, H18 1.089, H19 1.095
C8: C3 1.521, C7 1.516, Br9 1.975, H20 1.085
Br9: C8 1.975

Double bond: C4=C5

SMILES: OC[C@H]1C=CCC[C@H]1Br

19
C7H8F3N
C -0.026 -1.709 -1.363
C 0.885 -0.730 -1.301
C 1.743 -0.355 -2.474
C 1.155 -0.001 -0.054
C 0.253 0.508 0.805
C -1.181 0.511 0.540
N -2.149 0.781 1.336
C -1.853 1.072 2.689
F -1.134 0.113 3.294
F -2.981 1.202 3.375
F -1.173 2.222 2.825
H -0.591 -2.011 -0.492
H -0.195 -2.250 -2.283
H 1.524 -0.981 -3.336
H 1.588 0.688 -2.751
H 2.799 -0.467 -2.223
H 2.205 0.145 0.180
H 0.606 0.980 1.710
H -1.476 0.283 -0.479

Bonds of each atom but hydrogen, with their lengths:
C1: C2 1.339, H12 1.081, H13 1.081
C2: C1 1.339, C3 1.501, C4 1.469
C3: C2 1.501, H14 1.088, H15 1.090, H16 1.091
C4: C2 1.469, C5 1.346, H17 1.086
C5: C4 1.346, C6 1.458, H18 1.080
C6: C5 1.458, N7 1.282, H19 1.085
N7: C6 1.282, C8 1.415
C8: N7 1.415, F9 1.343, F10 1.327, F11 1.343
F9: C8 1.343
F10: C8 1.327
F11: C8 1.343

Double bonds: C1=C2, C4=C5, C6=N7

SMILES: C=C(C)/C=C\C=N/C(F)(F)F